Calculated effects of one substituent (isolated molecules, 298.15 K, from a machine-learned potential, ±0.02 eV)

Addition of methanol to the carbonyl group with CO

| substituent | molecule | product | reaction enthalpy (eV) |
| --- | --- | --- | --- |
| 4-nitrophenyl | CSCC(=O)CC(O)c1ccc([N+](=O)[O-])cc1 | COC(O)(CSC)CC(O)c1ccc([N+](=O)[O-])cc1 | -0.407 |
| H | CSCC(=O)CCO | COC(O)(CCO)CSC | -0.350 |
| cyano | CSCC(=O)CC(O)C#N | COC(O)(CSC)CC(O)C#N | -0.350 |
| nitro | CSCC(=O)CC(O)[N+](=O)[O-] | COC(O)(CSC)CC(O)[N+](=O)[O-] | -0.311 |
| silyl | CSCC(=O)CC(O)[SiH3] | COC(O)(CSC)CC(O)[SiH3] | -0.288 |
| ethyl | CCC(O)CC(=O)CSC | CCC(O)CC(O)(CSC)OC | -0.287 |

Bond dissociation enthalpy

| substituent | molecule | product | bond dissociation enthalpy (eV) |
| --- | --- | --- | --- |
| vinyl | C=Cc1ccc(-c2ccc(N)cc2)cc1 | C=Cc1c[c]c(-c2ccc(N)cc2)cc1 + [H] | 4.866 |
| H | Nc1ccc(-c2ccccc2)cc1 | Nc1ccc(-c2[c]cccc2)cc1 + [H] | 4.871 |
| methylthio | CSc1ccc(-c2ccc(N)cc2)cc1 | CSc1c[c]c(-c2ccc(N)cc2)cc1 + [H] | 4.871 |
| 2-thienyl | Nc1ccc(-c2ccc(-c3cccs3)cc2)cc1 | Nc1ccc(-c2[c]cc(-c3cccs3)cc2)cc1 + [H] | 4.871 |
| 2-furyl | Nc1ccc(-c2ccc(-c3ccco3)cc2)cc1 | Nc1ccc(-c2[c]cc(-c3ccco3)cc2)cc1 + [H] | 4.875 |
| trifluoromethoxy | Nc1ccc(-c2ccc(OC(F)(F)F)cc2)cc1 | Nc1ccc(-c2[c]cc(OC(F)(F)F)cc2)cc1 + [H] | 4.894 |